Conformers of CC[C@@H]1NCCC[C@@H]2CCCS[C@@H]21, calculated (isolated molecules, atoms numbered as in the SMILES, hydrogens last, from a machine-learned potential, ±0.4 kJ/mol)

conformer: shape | energy above the lowest (kJ/mol)
1: C1-C2-C3-N4 175° | 0.00
2: C1-C2-C3-N4 -72° | 0.72
3: C1-C2-C3-N4 -176° | 2.87
4: C1-C2-C3-N4 -65° | 6.25
5: C1-C2-C3-N4 -180° | 9.12